Enthalpies of homolysis (computed, isolated molecules, 298.15 K, ±2 kJ/mol)

CC(=O)Oc1ccncc1CO

{"bond": "C-C", "radicals_formed": "[CH3] + O=[C]Oc1ccncc1CO", "enthalpy_of_homolysis_kj_per_mol": 402.7}
{"bond": "C-O", "radicals_formed": "C[C]=O + [O]c1ccncc1CO", "enthalpy_of_homolysis_kj_per_mol": 337.9}
{"bond": "C-O", "radicals_formed": "CC([O])=O + OCc1[c]ccnc1", "enthalpy_of_homolysis_kj_per_mol": 428.1}
{"bond": "C-C", "radicals_formed": "CC(=O)Oc1[c]cncc1 + [CH2]O", "enthalpy_of_homolysis_kj_per_mol": 428.8}
{"bond": "C-O", "radicals_formed": "[CH2]c1cnccc1OC(C)=O + [OH]", "enthalpy_of_homolysis_kj_per_mol": 350.2}
{"bond": "C-H", "radicals_formed": "[CH2]C(=O)Oc1ccncc1CO + [H]", "enthalpy_of_homolysis_kj_per_mol": 412.6}
{"bond": "C-H", "radicals_formed": "CC(=O)Oc1[c]cncc1CO + [H]", "enthalpy_of_homolysis_kj_per_mol": 481.2}
{"bond": "C-H", "radicals_formed": "CC(=O)Oc1c[c]ncc1CO + [H]", "enthalpy_of_homolysis_kj_per_mol": 451.7}
{"bond": "C-H", "radicals_formed": "CC(=O)Oc1ccn[c]c1CO + [H]", "enthalpy_of_homolysis_kj_per_mol": 451.6}
{"bond": "C-H", "radicals_formed": "CC(=O)Oc1ccncc1[CH]O + [H]", "enthalpy_of_homolysis_kj_per_mol": 360.7}
{"bond": "O-H", "radicals_formed": "CC(=O)Oc1ccncc1C[O] + [H]", "enthalpy_of_homolysis_kj_per_mol": 448.1}

CC(=O)Oc1ccncc1N(C)C

{"bond": "C-C", "radicals_formed": "[CH3] + CN(C)c1cnccc1O[C]=O", "enthalpy_of_homolysis_kj_per_mol": 389.9}
{"bond": "C-O", "radicals_formed": "C[C]=O + CN(C)c1cnccc1[O]", "enthalpy_of_homolysis_kj_per_mol": 290.8}
{"bond": "C-O", "radicals_formed": "CC([O])=O + CN(C)c1[c]ccnc1", "enthalpy_of_homolysis_kj_per_mol": 407.5}
{"bond": "C-N", "radicals_formed": "CC(=O)Oc1[c]cncc1 + C[N]C", "enthalpy_of_homolysis_kj_per_mol": 395.2}
{"bond": "C-N", "radicals_formed": "C[N]c1cnccc1OC(C)=O + [CH3]", "enthalpy_of_homolysis_kj_per_mol": 290.4}
{"bond": "C-H", "radicals_formed": "[CH2]C(=O)Oc1ccncc1N(C)C + [H]", "enthalpy_of_homolysis_kj_per_mol": 416.7}
{"bond": "C-H", "radicals_formed": "CC(=O)Oc1[c]cncc1N(C)C + [H]", "enthalpy_of_homolysis_kj_per_mol": 479.2}
{"bond": "C-H", "radicals_formed": "CC(=O)Oc1c[c]ncc1N(C)C + [H]", "enthalpy_of_homolysis_kj_per_mol": 451.5}
{"bond": "C-H", "radicals_formed": "CC(=O)Oc1ccn[c]c1N(C)C + [H]", "enthalpy_of_homolysis_kj_per_mol": 443.3}
{"bond": "C-H", "radicals_formed": "[CH2]N(C)c1cnccc1OC(C)=O + [H]", "enthalpy_of_homolysis_kj_per_mol": 387.0}

CC(=O)Oc1ccncc1OC(C)=O

{"bond": "C-C", "radicals_formed": "[CH3] + CC(=O)Oc1cnccc1O[C]=O", "enthalpy_of_homolysis_kj_per_mol": 395.3}
{"bond": "C-O", "radicals_formed": "C[C]=O + CC(=O)Oc1cnccc1[O]", "enthalpy_of_homolysis_kj_per_mol": 333.5}
{"bond": "C-O", "radicals_formed": "CC([O])=O + CC(=O)Oc1[c]ccnc1", "enthalpy_of_homolysis_kj_per_mol": 418.4}
{"bond": "C-O", "radicals_formed": "CC(=O)Oc1[c]cncc1 + CC([O])=O", "enthalpy_of_homolysis_kj_per_mol": 417.0}
{"bond": "C-O", "radicals_formed": "CC(=O)Oc1ccncc1[O] + C[C]=O", "enthalpy_of_homolysis_kj_per_mol": 316.9}
{"bond": "C-C", "radicals_formed": "CC(=O)Oc1ccncc1O[C]=O + [CH3]", "enthalpy_of_homolysis_kj_per_mol": 396.4}
{"bond": "C-H", "radicals_formed": "[CH2]C(=O)Oc1ccncc1OC(C)=O + [H]", "enthalpy_of_homolysis_kj_per_mol": 414.0}
{"bond": "C-H", "radicals_formed": "CC(=O)Oc1[c]cncc1OC(C)=O + [H]", "enthalpy_of_homolysis_kj_per_mol": 478.1}
{"bond": "C-H", "radicals_formed": "CC(=O)Oc1c[c]ncc1OC(C)=O + [H]", "enthalpy_of_homolysis_kj_per_mol": 453.7}
{"bond": "C-H", "radicals_formed": "CC(=O)Oc1[c]nccc1OC(C)=O + [H]", "enthalpy_of_homolysis_kj_per_mol": 452.6}
{"bond": "C-H", "radicals_formed": "[CH2]C(=O)Oc1cnccc1OC(C)=O + [H]", "enthalpy_of_homolysis_kj_per_mol": 412.4}

CC(=O)Oc1ccncc1S(C)(=O)=O

{"bond": "C-C", "radicals_formed": "[CH3] + CS(=O)(=O)c1cnccc1O[C]=O", "enthalpy_of_homolysis_kj_per_mol": 406.9}
{"bond": "C-O", "radicals_formed": "C[C]=O + CS(=O)(=O)c1cnccc1[O]", "enthalpy_of_homolysis_kj_per_mol": 353.5}
{"bond": "C-O", "radicals_formed": "CC([O])=O + CS(=O)(=O)c1[c]ccnc1", "enthalpy_of_homolysis_kj_per_mol": 425.5}
{"bond": "C-S", "radicals_formed": "CC(=O)Oc1[c]cncc1 + C[S](=O)=O", "enthalpy_of_homolysis_kj_per_mol": 346.6}
{"bond": "C-S", "radicals_formed": "CC(=O)Oc1ccncc1[S](=O)=O + [CH3]", "enthalpy_of_homolysis_kj_per_mol": 309.8}
{"bond": "C-H", "radicals_formed": "[CH2]C(=O)Oc1ccncc1S(C)(=O)=O + [H]", "enthalpy_of_homolysis_kj_per_mol": 416.3}
{"bond": "C-H", "radicals_formed": "CC(=O)Oc1[c]cncc1S(C)(=O)=O + [H]", "enthalpy_of_homolysis_kj_per_mol": 483.4}
{"bond": "C-H", "radicals_formed": "CC(=O)Oc1c[c]ncc1S(C)(=O)=O + [H]", "enthalpy_of_homolysis_kj_per_mol": 452.9}
{"bond": "C-H", "radicals_formed": "CC(=O)Oc1ccn[c]c1S(C)(=O)=O + [H]", "enthalpy_of_homolysis_kj_per_mol": 454.3}
{"bond": "C-H", "radicals_formed": "[CH2]S(=O)(=O)c1cnccc1OC(C)=O + [H]", "enthalpy_of_homolysis_kj_per_mol": 436.2}

CC(=O)Oc1cnccc1-c1ccccc1

{"bond": "C-C", "radicals_formed": "[CH3] + O=[C]Oc1cnccc1-c1ccccc1", "enthalpy_of_homolysis_kj_per_mol": 396.8}
{"bond": "C-O", "radicals_formed": "C[C]=O + [O]c1cnccc1-c1ccccc1", "enthalpy_of_homolysis_kj_per_mol": 318.3}
{"bond": "C-O", "radicals_formed": "CC([O])=O + [c]1cnccc1-c1ccccc1", "enthalpy_of_homolysis_kj_per_mol": 417.1}
{"bond": "C-C", "radicals_formed": "CC(=O)Oc1[c]ccnc1 + [c]1ccccc1", "enthalpy_of_homolysis_kj_per_mol": 497.4}
{"bond": "C-H", "radicals_formed": "[CH2]C(=O)Oc1cnccc1-c1ccccc1 + [H]", "enthalpy_of_homolysis_kj_per_mol": 413.4}
{"bond": "C-H", "radicals_formed": "CC(=O)Oc1[c]nccc1-c1ccccc1 + [H]", "enthalpy_of_homolysis_kj_per_mol": 452.6}
{"bond": "C-H", "radicals_formed": "CC(=O)Oc1cn[c]cc1-c1ccccc1 + [H]", "enthalpy_of_homolysis_kj_per_mol": 452.4}
{"bond": "C-H", "radicals_formed": "CC(=O)Oc1cnc[c]c1-c1ccccc1 + [H]", "enthalpy_of_homolysis_kj_per_mol": 474.1}
{"bond": "C-H", "radicals_formed": "CC(=O)Oc1cnccc1-c1[c]cccc1 + [H]", "enthalpy_of_homolysis_kj_per_mol": 472.7}
{"bond": "C-H", "radicals_formed": "CC(=O)Oc1cnccc1-c1c[c]ccc1 + [H]", "enthalpy_of_homolysis_kj_per_mol": 471.5}
{"bond": "C-H", "radicals_formed": "CC(=O)Oc1cnccc1-c1cc[c]cc1 + [H]", "enthalpy_of_homolysis_kj_per_mol": 472.6}

CC(=O)Oc1cnccc1Br

{"bond": "C-C", "radicals_formed": "[CH3] + O=[C]Oc1cnccc1Br", "enthalpy_of_homolysis_kj_per_mol": 399.5}
{"bond": "C-O", "radicals_formed": "C[C]=O + [O]c1cnccc1Br", "enthalpy_of_homolysis_kj_per_mol": 319.6}
{"bond": "C-O", "radicals_formed": "CC([O])=O + Brc1[c]cncc1", "enthalpy_of_homolysis_kj_per_mol": 419.2}
{"bond": "C-Br", "radicals_formed": "CC(=O)Oc1[c]ccnc1 + [Br]", "enthalpy_of_homolysis_kj_per_mol": 340.6}
{"bond": "C-H", "radicals_formed": "[CH2]C(=O)Oc1cnccc1Br + [H]", "enthalpy_of_homolysis_kj_per_mol": 413.3}
{"bond": "C-H", "radicals_formed": "CC(=O)Oc1[c]nccc1Br + [H]", "enthalpy_of_homolysis_kj_per_mol": 452.3}
{"bond": "C-H", "radicals_formed": "CC(=O)Oc1cn[c]cc1Br + [H]", "enthalpy_of_homolysis_kj_per_mol": 453.0}
{"bond": "C-H", "radicals_formed": "CC(=O)Oc1cnc[c]c1Br + [H]", "enthalpy_of_homolysis_kj_per_mol": 477.8}

CC(=O)Oc1cnccc1C

{"bond": "C-C", "radicals_formed": "[CH3] + Cc1ccncc1O[C]=O", "enthalpy_of_homolysis_kj_per_mol": 396.4}
{"bond": "C-O", "radicals_formed": "C[C]=O + Cc1ccncc1[O]", "enthalpy_of_homolysis_kj_per_mol": 316.8}
{"bond": "C-O", "radicals_formed": "CC([O])=O + Cc1[c]cncc1", "enthalpy_of_homolysis_kj_per_mol": 420.9}
{"bond": "C-C", "radicals_formed": "CC(=O)Oc1[c]ccnc1 + [CH3]", "enthalpy_of_homolysis_kj_per_mol": 441.7}
{"bond": "C-H", "radicals_formed": "[CH2]C(=O)Oc1cnccc1C + [H]", "enthalpy_of_homolysis_kj_per_mol": 412.3}
{"bond": "C-H", "radicals_formed": "CC(=O)Oc1[c]nccc1C + [H]", "enthalpy_of_homolysis_kj_per_mol": 452.1}
{"bond": "C-H", "radicals_formed": "CC(=O)Oc1cn[c]cc1C + [H]", "enthalpy_of_homolysis_kj_per_mol": 452.2}
{"bond": "C-H", "radicals_formed": "CC(=O)Oc1cnc[c]c1C + [H]", "enthalpy_of_homolysis_kj_per_mol": 472.9}
{"bond": "C-H", "radicals_formed": "[CH2]c1ccncc1OC(C)=O + [H]", "enthalpy_of_homolysis_kj_per_mol": 384.6}

CC(=O)Oc1cnccc1C#N

{"bond": "C-C", "radicals_formed": "[CH3] + N#Cc1ccncc1O[C]=O", "enthalpy_of_homolysis_kj_per_mol": 403.4}
{"bond": "C-O", "radicals_formed": "C[C]=O + N#Cc1ccncc1[O]", "enthalpy_of_homolysis_kj_per_mol": 326.2}
{"bond": "C-O", "radicals_formed": "CC([O])=O + N#Cc1[c]cncc1", "enthalpy_of_homolysis_kj_per_mol": 422.5}
{"bond": "C-C", "radicals_formed": "CC(=O)Oc1[c]ccnc1 + [C]#N", "enthalpy_of_homolysis_kj_per_mol": 550.1}
{"bond": "C-H", "radicals_formed": "[CH2]C(=O)Oc1cnccc1C#N + [H]", "enthalpy_of_homolysis_kj_per_mol": 413.8}
{"bond": "C-H", "radicals_formed": "CC(=O)Oc1[c]nccc1C#N + [H]", "enthalpy_of_homolysis_kj_per_mol": 455.0}
{"bond": "C-H", "radicals_formed": "CC(=O)Oc1cn[c]cc1C#N + [H]", "enthalpy_of_homolysis_kj_per_mol": 455.3}
{"bond": "C-H", "radicals_formed": "CC(=O)Oc1cnc[c]c1C#N + [H]", "enthalpy_of_homolysis_kj_per_mol": 480.6}